Computed electron affinities of radicals (gas phase, 298.15 K, ±0.02 eV)

radical: anion; electron affinity (eV)
- N[C](Br)C(=O)OCS: N[C-](Br)C(=O)OCS; 1.804
- NC(Br)C(=O)OC[S]: NC(Br)C(=O)OC[S-]; 2.653